# Computed enthalpies of isomers (gas phase, 298.15 K, from a machine-learned potential, ±0.2 kcal/mol)

## C5H10N2O3S

isomer	ΔH relative to the lowest isomer listed (kcal/mol)
CC(=O)N/C(C[S@@](C)=O)=N\O	0.0
CC(=O)N/C(C[S@@](C)=O)=N/O	2.8

## C8H11ClO2

isomer	ΔH relative to the lowest isomer listed (kcal/mol)
O=C(/C=C/Cl)OCC1CCC1	0.0
O=C(/C=C\Cl)OCC1CCC1	2.9